**Enthalpies of isomers (calculated, isolated molecules, 298.15 K)**

**C5H9FO2 (±0.18 kcal/mol)**

isomer: enthalpy above the lowest of these (kcal/mol)
- CO[C@@H](O)/C=C\CF: 1.8
- CO[C@@H](O)/C=C/CF: 0.0

**C10H8FNO (±0.6 kcal/mol)**

- Cc1ccc(-c2cc(F)no2)cc1: 36.3
- C#Cc1cc(F)cc(NC(C)=O)c1: 32.2
- COc1ccc2ccc(F)nc2c1: 4.9
- COc1ccc2ccc(F)cc2n1: 2.7
- OCc1ccc2ccc(F)cc2n1: 1.8
- OCc1ccc2ccc(F)nc2c1: 0.0

**C4H6ClNO (±0.3 kcal/mol)**

- ClC/N=C/[C@@H]1CO1: 46.1
- O=C/C=N/CCCl: 22.8
- CC(=O)/C=N/CCl: 18.2
- C=NC(=O)CCCl: 13.8
- C/C=N/C(=O)CCl: 10.6
- CC(=O)/N=C/CCl: 9.8
- N#CC[C@@H](O)CCl: 6.0
- CC(=O)N/C=C\Cl: 0.0

**C14H20F3N3O2S (±0.3 kcal/mol)**

- C[C@@H]([C@@H]1CN1)[C@@H](C[C@@H]1[C@H]2NCC[C@@H]2S[C@@H]1OC#N)OC(F)(F)F: 9.0
- C[C@@H]([C@@H]1CN1)[C@H](C[C@@H]1[C@H]2NCC[C@H]2S[C@H]1OC#N)OC(F)(F)F: 0.4
- C[C@@H]([C@@H]1CN1)[C@@H](C[C@H]1[C@@H]2NCC[C@@H]2S[C@@H]1OC#N)OC(F)(F)F: 0.1
- C[C@@H]([C@@H]1CN1)[C@H](C[C@H]1[C@@H]2NCC[C@@H]2S[C@@H]1OC#N)OC(F)(F)F: 0.0

**C10H17F3O2 (±0.7 kcal/mol)**

- CO[C@@H]1[C@H](C)CCCC[C@@H]1OC(F)(F)F: 25.2
- CC(=O)O[C@@H](CCC(C)C)CC(F)(F)F: 0.0

**C3H3NO2 (±0.3 kcal/mol)**

- Oc1ccno1: 25.9
- Oc1ccon1: 25.5
- C#CNC(=O)O: 18.0
- [C-]#[N+]CC(=O)O: 9.3
- Oc1cnco1: 6.2
- Oc1ncco1: 0.0

**C7H14NOP (±0.2 kcal/mol)**

- CC/C=N\C(=O)CP(C)C: 2.0
- CC/C=N/C(=O)CP(C)C: 0.0

**C11H21NS (±0.6 kcal/mol)**

- C1CCN(CSC2CCCC2)CC1: 15.6
- CS[C@@H]1CC[C@H]2CCNC[C@H]2CC1: 12.6
- CN(C)[C@@H]1CCC[C@@H]2CSCC[C@H]21: 10.9
- CC[C@@H]1NCCC[C@@H]2CCCS[C@H]21: 10.8
- CC(C)(C)[C@@]12CCNC[C@@H]1CCS2: 10.7
- CN[C@@H]1CC[C@H]2CCCCS[C@H]2C1: 9.9
- N[C@@H]1CCCC[C@H]2CCSC[C@H]2C1: 8.9
- CC(C)[C@@H]1CC[C@H]2SCCC[C@@H]2N1: 0.0